Calculated tautomers (gas phase, 298.15 K, ±0.013 to 0.03 eV):

| tautomer A | tautomer B | ΔH (A to B) (eV) | ΔG (A to B) (eV) |
| --- | --- | --- | --- |
| C=C(O)C(N)(O)Cc1ccncc1 | CC(=O)C(N)(O)Cc1ccncc1 | -0.507 | -0.543 |
| ON=CCCCl | O=NCCCCl | 0.665 | 0.663 |
| CC(C)COc1csc(CN)c1C(=N)O | CC(C)COc1csc(CN)c1C(N)=O | -0.607 | -0.617 |
| OC(Cl)=C1CC1 | O=C(Cl)C1CC1 | -1.394 | -1.342 |
| N=C(O)CN=C(O)NCBr | NC(=O)CNC(=O)NCBr | -1.221 | -1.206 |
| NC(O)=CN=C(O)NCBr | NC(=O)CNC(=O)NCBr | -1.460 | -1.443 |
| NC(=O)CNC(O)=NCBr | NC(=O)CNC(=O)NCBr | -0.584 | -0.586 |
| NC(=O)CN=C(O)NCBr | NC(=O)CNC(=O)NCBr | -0.525 | -0.538 |
| C=C(O)NCSSCC(C)(C)C | CC(=O)NCSSCC(C)(C)C | -1.087 | -1.115 |
| CC(O)=NCSSCC(C)(C)C | CC(=O)NCSSCC(C)(C)C | -0.648 | -0.646 |
| O=c1[nH]c(Br)cs1 | Oc1nc(Br)cs1 | 0.281 | 0.291 |
| [O-][N+](O)=C=CNCCc1ccccc1 | O=[N+]([O-])CC=NCCc1ccccc1 | -1.698 | -1.673 |
| [O-][N+](O)=CC=NCCc1ccccc1 | O=[N+]([O-])CC=NCCc1ccccc1 | -0.378 | -0.380 |
| O=[N+]([O-])C=CNCCc1ccccc1 | O=[N+]([O-])CC=NCCc1ccccc1 | 0.228 | 0.206 |
| COC(O)=CC(C)CCO | COC(=O)CC(C)CCO | -1.100 | -1.093 |
| CC(C)CCC=CO | CC(C)CCCC=O | -0.373 | -0.393 |
| COC(Cc1ccc(C#N)cc1)=NO | COC(Cc1ccc(C#N)cc1)N=O | 0.947 | 0.929 |
| CC#CC=C(O)N(C)CF | CC#CCC(=O)N(C)CF | -0.583 | -0.621 |